## Geometry, computed (gas phase, Å, at the energy minimum)

### CC(C)(C)[C@]1(CCO)CCO[C@@H]1[C@](C)(CCN)CNc1nnco1, C17H32N4O3

Rotational constants (GHz): 0.298, 0.216, 0.184

56
CC(C)(C)[C@]1(CCO)CCO[C@@H]1[C@](C)(CCN)CNc1nnco1
O -0.2067 3.2350 -0.4078
H 3.1307 -0.4359 -1.9643
C 1.8728 -1.0276 -0.2622
C -2.8149 -1.9821 1.2540
C 2.0588 -2.0427 0.8747
H 3.5057 0.2840 1.1521
C 1.4008 1.3982 -0.8912
H -2.9582 -2.8256 1.9344
C 1.1470 2.8840 -0.6170
H -1.3719 0.5454 3.3532
O 0.7609 0.0537 2.5227
H -2.9357 0.5142 2.5259
C -1.8158 0.7052 -2.3834
H -1.9357 0.7321 -5.5106
H 4.0310 -0.5522 -0.4538
H 0.6527 1.0693 -1.6122
N -1.6290 2.1596 -3.9718
H 2.3591 1.3553 -1.4114
H -2.4898 -3.2068 -0.3498
N -1.8225 -0.0001 -1.2450
H -1.0756 -1.6304 2.4646
H 1.2435 -2.5839 -1.5997
H -0.6899 3.0316 -1.2262
H 2.8736 -1.7529 1.5391
N -3.0344 -2.3761 -0.1500
C 0.8834 -1.6036 -1.2813
C -1.8464 1.0047 -4.4761
C -1.2324 0.0936 1.2278
H -1.7299 1.7103 -0.0743
C 2.0260 0.6622 2.6909
C 2.5954 0.8582 1.2812
H 1.6854 3.2257 0.2668
H 2.6318 0.0059 3.3134
C -1.4052 -1.4235 1.4462
H 1.5465 3.4463 -1.4665
H -0.1183 -1.7212 -0.8916
H 2.8559 1.9011 1.1186
H -4.0026 -2.6346 -0.2928
H -3.0713 0.6394 0.2849
C 0.2575 0.5555 1.2849
H 0.8148 -0.9778 -2.1707
H -0.7417 -1.9921 0.8002
H -2.2490 -0.9238 -1.2811
N -1.6101 1.9789 -2.5782
H 2.3197 -3.0117 0.4454
H -3.5717 -1.2415 1.5100
C -2.0071 0.6670 0.0324
H -1.8536 1.8849 2.3037
O -1.9796 0.0176 -3.5412
C 1.4796 0.4029 0.2877
H 0.1719 1.6486 1.3736
H 1.1704 -2.1595 1.4861
H 1.9045 1.6211 3.2053
C 3.2122 -0.9823 -1.0264
H 3.4958 -2.0056 -1.2765
C -1.8883 0.8020 2.4331

### C[C@H](CCN)[C@H]1CCNC[C@H](C#N)C1, C11H21N3

Rotational constants (GHz): 1.062, 0.412, 0.348

35
C[C@H](CCN)[C@H]1CCNC[C@H](C#N)C1
C 1.9494 1.3549 1.8292
H -1.7804 -0.6334 -1.4491
C -1.3456 -2.6500 -1.9857
C 0.9531 -0.6398 -2.0467
C 0.2716 0.0721 0.3118
C 1.6479 0.1144 0.9827
N 0.8620 1.9034 2.6288
N -2.8780 0.9517 1.9205
H 1.1022 -1.5093 -2.6844
H -1.3511 3.1666 0.3248
C -0.9103 2.3005 0.8260
H 2.2941 2.1666 1.1854
N -0.6020 -3.8052 -1.4820
H -0.6135 3.3557 2.6774
H -0.4487 -0.2327 1.0773
H 2.4348 0.0316 0.2280
C 0.0083 2.8440 1.9422
H 0.6545 3.5970 1.4873
H 0.6423 2.0034 -0.6278
H -2.4124 -2.8529 -2.1315
H -0.8930 1.2788 -1.0479
H 0.3306 1.1855 3.1027
H 1.9359 -0.2137 -1.8454
H 2.7840 1.1213 2.4928
C 0.2331 -1.0342 -0.7601
H 0.3792 0.0962 -2.6136
H -0.9995 -4.1106 -0.6024
H 0.7545 -1.8980 -0.3406
H -0.9371 -2.3939 -2.9638
C -0.1964 1.4313 -0.2232
H 1.7353 -0.7788 1.6064
C -2.0246 1.5548 1.4231
H -1.6867 -1.7240 -0.0858
H -0.6864 -4.5847 -2.1201
C -1.2072 -1.4688 -1.0363